Bonds broken and formed (computed, isolated molecules, 298.15 K, bond dissociation enthalpies in kJ/mol, ±3 kJ/mol):

COC(=O)COCCc1ccccc1 + Br (hydrogen bromide) -> CBr (bromomethane) + O=C(O)COCCc1ccccc1; broken C-O in COC(=O)COCCc1ccccc1 370.7, Br-H in Br (hydrogen bromide) 364.7; formed C-Br in CBr (bromomethane) 293.5, O-H in O=C(O)COCCc1ccccc1 466.0; ΔH 735.4 - 759.5 = -24.1 kJ/mol